Enthalpies of isomers, calculated (gas phase, 298.15 K):

**C11H16O (±0.2 kcal/mol)**

{"isomer": "COC/C=C/C=C/C=C\\C1CC1", "delta_h_relative_to_the_lowest_isomer_listed_kcal_per_mol": 1.5}
{"isomer": "COC/C=C/C=C\\C=C/C1CC1", "delta_h_relative_to_the_lowest_isomer_listed_kcal_per_mol": 3.1}
{"isomer": "COC/C=C/C=C/C=C/C1CC1", "delta_h_relative_to_the_lowest_isomer_listed_kcal_per_mol": 0.0}
{"isomer": "COC/C=C/C=C\\C=C\\C1CC1", "delta_h_relative_to_the_lowest_isomer_listed_kcal_per_mol": 1.4}

**C12H13BrO (±0.2 kcal/mol)**

{"isomer": "C=CO[C@H](Br)/C=C\\Cc1ccccc1", "delta_h_relative_to_the_lowest_isomer_listed_kcal_per_mol": 1.2}
{"isomer": "C=CO[C@H](Br)/C=C/Cc1ccccc1", "delta_h_relative_to_the_lowest_isomer_listed_kcal_per_mol": 0.0}

**C4H8BrNO4S2 (±0.2 kcal/mol)**

{"isomer": "NS(=O)(=O)[C@H]1OC[C@H](Br)[C@@H](O)S1", "delta_h_relative_to_the_lowest_isomer_listed_kcal_per_mol": 0.9}
{"isomer": "NS(=O)(=O)[C@H]1OC[C@H](Br)[C@H](O)S1", "delta_h_relative_to_the_lowest_isomer_listed_kcal_per_mol": 0.0}
{"isomer": "NS(=O)(=O)[C@H]1OC[C@@H](Br)[C@@H](O)S1", "delta_h_relative_to_the_lowest_isomer_listed_kcal_per_mol": 1.8}
{"isomer": "NS(=O)(=O)[C@H]1OC[C@@H](Br)[C@H](O)S1", "delta_h_relative_to_the_lowest_isomer_listed_kcal_per_mol": 0.5}

**C10H13NOSi (±0.6 kcal/mol)**

{"isomer": "COc1ccc([C@H](C#N)C[SiH3])cc1", "delta_h_relative_to_the_lowest_isomer_listed_kcal_per_mol": 3.5}
{"isomer": "C=C[C@H]([SiH3])O/C=C\\c1ccncc1", "delta_h_relative_to_the_lowest_isomer_listed_kcal_per_mol": 30.0}
{"isomer": "Cc1ccc(CC(=O)/N=C\\[SiH3])cc1", "delta_h_relative_to_the_lowest_isomer_listed_kcal_per_mol": 0.0}

**C5H8F3NO2 (±0.5 kcal/mol)**

{"isomer": "N[C@](O)(CC(F)(F)F)[C@H]1CO1", "delta_h_relative_to_the_lowest_isomer_listed_kcal_per_mol": 14.8}
{"isomer": "NCCO/C=C/OC(F)(F)F", "delta_h_relative_to_the_lowest_isomer_listed_kcal_per_mol": 24.8}
{"isomer": "COCC/N=C/OC(F)(F)F", "delta_h_relative_to_the_lowest_isomer_listed_kcal_per_mol": 19.1}
{"isomer": "NCCC(=O)COC(F)(F)F", "delta_h_relative_to_the_lowest_isomer_listed_kcal_per_mol": 0.0}
{"isomer": "OCC/C=N/COC(F)(F)F", "delta_h_relative_to_the_lowest_isomer_listed_kcal_per_mol": 9.3}
{"isomer": "NC/C=C\\[C@H](O)OC(F)(F)F", "delta_h_relative_to_the_lowest_isomer_listed_kcal_per_mol": 7.9}

**C13H12FNO (±0.7 kcal/mol)**

{"isomer": "C=C[C@H](C#N)OC/C=C/c1ccc(F)cc1", "delta_h_relative_to_the_lowest_isomer_listed_kcal_per_mol": 40.9}
{"isomer": "C=C(CO/C=C/CF)c1ccc(C#N)cc1", "delta_h_relative_to_the_lowest_isomer_listed_kcal_per_mol": 36.0}
{"isomer": "NC(=O)[C@@H]1C=C[C@H](c2ccc(F)cc2)C=C1", "delta_h_relative_to_the_lowest_isomer_listed_kcal_per_mol": 0.0}
{"isomer": "C=C[C@H](OC/C=C\\F)c1ccc(C#N)cc1", "delta_h_relative_to_the_lowest_isomer_listed_kcal_per_mol": 40.4}
{"isomer": "C=C(CC#N)CO/C=C\\c1ccc(F)cc1", "delta_h_relative_to_the_lowest_isomer_listed_kcal_per_mol": 33.6}

**C15H17NO (±0.3 kcal/mol)**

{"isomer": "COC[C@H]1C=CCC[C@@H]1c1ccc(C#N)cc1", "delta_h_relative_to_the_lowest_isomer_listed_kcal_per_mol": 0.0}
{"isomer": "COC[C@H]1C=CCC[C@H]1c1ccc(C#N)cc1", "delta_h_relative_to_the_lowest_isomer_listed_kcal_per_mol": 1.5}

**C7H10O4 (±0.2 kcal/mol)**

{"isomer": "CC(=O)OC/C=C\\C(=O)CO", "delta_h_relative_to_the_lowest_isomer_listed_kcal_per_mol": 1.1}
{"isomer": "CC(=O)OC/C=C/C(=O)CO", "delta_h_relative_to_the_lowest_isomer_listed_kcal_per_mol": 0.0}